Bond lengths and angles (computed, isolated molecules, atoms numbered as in the SMILES, hydrogens last)

**C[S@](=O)[C@H]1C(=O)NC(=O)[C@@H]1B(O)O**

| bond | length (Å) |
| --- | --- |
| C1-S2 | 1.790 |
| S2=O3 | 1.481 |
| S2-C4 | 1.832 |
| C4-C5 | 1.521 |
| C5=O6 | 1.204 |
| C5-N7 | 1.383 |
| N7-C8 | 1.376 |
| C8=O9 | 1.211 |
| C8-C10 | 1.508 |
| C10-B11 | 1.591 |
| B11-O12 | 1.358 |
| B11-O13 | 1.351 |
| C10-C4 | 1.530 |
| C1-H14 | 1.087 |
| C1-H15 | 1.086 |
| C1-H16 | 1.089 |
| C4-H17 | 1.089 |
| N7-H18 | 1.008 |
| C10-H19 | 1.097 |
| O12-H20 | 0.960 |
| O13-H21 | 0.967 |

| angle | value (degrees) |
| --- | --- |
| C1-S2-O3 | 107.6 |
| C1-S2-C4 | 99.0 |
| O3-S2-C4 | 105.7 |
| S2-C4-C5 | 110.4 |
| S2-C4-C10 | 108.0 |
| C5-C4-C10 | 105.0 |
| C4-C5-O6 | 127.8 |
| C4-C5-N7 | 107.2 |
| O6-C5-N7 | 125.1 |
| C5-N7-C8 | 114.4 |
| N7-C8-O9 | 125.3 |
| N7-C8-C10 | 108.0 |
| O9-C8-C10 | 126.6 |
| C8-C10-B11 | 110.8 |

**C[S@](=O)[C@H]1C(=O)NC(=O)[C@H]1C#N**

| bond | length (Å) |
| --- | --- |
| C1-S2 | 1.792 |
| S2=O3 | 1.478 |
| S2-C4 | 1.847 |
| C4-C5 | 1.519 |
| C5=O6 | 1.204 |
| C5-N7 | 1.378 |
| N7-C8 | 1.383 |
| C8=O9 | 1.195 |
| C8-C10 | 1.537 |
| C10-C11 | 1.458 |
| C11#N12 | 1.155 |
| C10-C4 | 1.538 |
| C1-H13 | 1.087 |
| C1-H14 | 1.086 |
| C1-H15 | 1.089 |
| C4-H16 | 1.087 |
| N7-H17 | 1.008 |
| C10-H18 | 1.093 |

| angle | value (degrees) |
| --- | --- |
| C1-S2-O3 | 107.8 |
| C1-S2-C4 | 97.7 |
| O3-S2-C4 | 104.9 |
| S2-C4-C5 | 108.5 |
| S2-C4-C10 | 109.0 |
| C5-C4-C10 | 103.4 |
| C4-C5-O6 | 127.0 |
| C4-C5-N7 | 107.2 |
| O6-C5-N7 | 125.8 |
| C5-N7-C8 | 115.1 |
| N7-C8-O9 | 126.8 |
| N7-C8-C10 | 105.6 |
| O9-C8-C10 | 127.5 |
| C8-C10-C11 | 113.3 |